Calculated reaction enthalpies from bond strengths (isolated molecules, 298.15 K, bond dissociation enthalpies in kJ/mol, machine-learned potential, ±2 kJ/mol)

Cc1ccnc(Br)c1 + chlorine, ClCl -> Cc1cc(Cl)nc(Br)c1 + hydrogen chloride, Cl; broken C-H in Cc1ccnc(Br)c1 453.2, Cl-Cl in chlorine, ClCl 242.0; formed C-Cl in Cc1cc(Cl)nc(Br)c1 389.9, H-Cl in hydrogen chloride, Cl 431.1; ΔH 695.2 - 821.0 = -125.8 kJ/mol

C#CCC(=O)OC(=O)CC#C + chloromethane, CCl -> C#CCC(=O)OC(=O)CC + chloroacetylene, C#CCl; broken C-C in C#CCC(=O)OC(=O)CC#C 495.9, C-Cl in chloromethane, CCl 349.7; formed C-C in C#CCC(=O)OC(=O)CC 364.3, C-Cl in chloroacetylene, C#CCl 458.6; ΔH 845.6 - 822.9 = 22.7 kJ/mol